Enthalpies of isomers, computed (isolated molecules, 298.15 K)

C6H7F3O3 (±0.01 eV):

{"isomer": "O=C[C@H](COC(F)(F)F)[C@H]1CO1", "delta_h_relative_to_the_lowest_isomer_listed_ev": 0.000}
{"isomer": "O=C[C@H](COC(F)(F)F)[C@@H]1CO1", "delta_h_relative_to_the_lowest_isomer_listed_ev": 0.018}

C7H14FNO2 (±0.02 eV):

{"isomer": "CC(C)(C)COC(=O)NCF", "delta_h_relative_to_the_lowest_isomer_listed_ev": 0.000}
{"isomer": "CC(C)(C)COC(=O)[C@H](N)F", "delta_h_relative_to_the_lowest_isomer_listed_ev": 0.299}
{"isomer": "CC(C)(C)N[C@H](CF)C(=O)O", "delta_h_relative_to_the_lowest_isomer_listed_ev": 0.323}
{"isomer": "CC(C)(C)[C@H](N)C(=O)OCF", "delta_h_relative_to_the_lowest_isomer_listed_ev": 0.454}

C12H14F3NS (±0.012 eV):

{"isomer": "CS/C=C/N(C)Cc1ccc(C(F)(F)F)cc1", "delta_h_relative_to_the_lowest_isomer_listed_ev": 0.000}
{"isomer": "CS/C=C\\N(C)Cc1ccc(C(F)(F)F)cc1", "delta_h_relative_to_the_lowest_isomer_listed_ev": 0.102}

C12H19BO3 (±0.011 eV):

{"isomer": "C#C[C@]12CCCC[C@H]1[C@@H](OC)C[C@H]2B(O)O", "delta_h_relative_to_the_lowest_isomer_listed_ev": 0.000}
{"isomer": "C#C[C@]12CCCC[C@H]1[C@H](OC)C[C@H]2B(O)O", "delta_h_relative_to_the_lowest_isomer_listed_ev": 0.055}
{"isomer": "C#C[C@]12CCCC[C@H]1[C@H](OC)C[C@@H]2B(O)O", "delta_h_relative_to_the_lowest_isomer_listed_ev": 0.168}
{"isomer": "C#C[C@]12CCCC[C@@H]1[C@H](OC)C[C@H]2B(O)O", "delta_h_relative_to_the_lowest_isomer_listed_ev": 0.206}